Computed bonds broken and formed (isolated molecules, 298.15 K, bond dissociation enthalpies in kJ/mol, ±2 kJ/mol)

O=c1ccocc1 + chloromethane (CCl) → methane (C) + O=c1ccoc(Cl)c1
Broken: H-C in O=c1ccocc1 472, C-Cl in chloromethane (CCl) 350
Formed: H-C in methane (C) 438, C-Cl in O=c1ccoc(Cl)c1 398
ΔH = 822 - 836 = -14 kJ/mol